Computed electron affinities of radicals (isolated molecules, 298.15 K, from a machine-learned potential, ±2 kJ/mol):

radical: anion, electron affinity (kJ/mol)
N#Cc1ccncc1C[O]: N#Cc1ccncc1C[O-], 260
N#Cc1ccncc1C([NH])=O: N#Cc1ccncc1C([NH-])=O, 352
N#Cc1cnccc1C([NH])=O: N#Cc1cnccc1C([NH-])=O, 357
N#Cc1ccncc1C([O])=O: N#Cc1ccncc1C(=O)[O-], 410
N#Cc1cnccc1C([O])=O: N#Cc1cnccc1C(=O)[O-], 418